# Computed geometry (isolated molecules, Å, at the energy minimum)

14
C2H5BFNO4
H 2.2968 1.0663 1.7899
H 1.8688 -1.0730 -0.5804
O 2.0199 0.5654 1.0146
O -1.7959 -0.8152 -1.2635
H -1.6880 0.8806 1.4045
H -2.7525 -0.7903 -1.3139
B -1.3432 -0.1360 -0.1756
O -2.1876 0.4482 0.6949
N 0.1166 -0.0995 -0.0128
O 0.0574 1.1419 1.9166
C 0.9676 -0.6642 -1.0218
F 1.3530 0.3098 -1.9228
C 0.6798 0.5804 1.0367
H 0.4072 -1.4145 -1.5663

Structure: O=C(O)N(CF)B(O)O